Bonds broken and formed (calculated, gas phase, 298.15 K, bond dissociation enthalpies in kcal/mol, machine-learned potential, ±0.5 kcal/mol)

CN(C)CCO + chlorine, ClCl -> OCCl + CN(C)CCl
Broken: C-C in CN(C)CCO 80.3, Cl-Cl in chlorine, ClCl 57.8
Formed: C-Cl in OCCl 83.2, C-Cl in CN(C)CCl 81.9
ΔH = 138.1 - 165.1 = -27.0 kcal/mol